## Calculated geometry of O/N=C\C#CN1CNC[C@H](NO)C1, C7H12N4O2 (gas phase, Å, at the energy minimum)

25
C7H12N4O2
O -0.7675 -0.2299 4.6858
N -2.0675 -0.7314 4.5806
C -2.3950 -0.9023 3.3500
C -1.5827 -0.6341 2.2223
C -0.9186 -0.3993 1.2356
N -0.1537 -0.0902 0.1817
C 1.2972 0.0045 0.4579
N 2.0075 0.6634 -0.5970
C 1.7511 0.0505 -1.8944
C 0.2594 -0.0898 -2.2138
N -0.4421 1.1761 -2.4111
O 0.3411 1.9965 -3.2953
C -0.4443 -0.8019 -1.0677
H -0.6569 -0.1552 5.6361
H -3.3925 -1.2910 3.2028
H 1.7041 -1.0078 0.5683
H 1.4176 0.5381 1.3964
H 1.7818 1.6490 -0.6183
H 2.1979 -0.9475 -1.8901
H 2.2446 0.6343 -2.6659
H 0.1407 -0.6797 -3.1244
H -0.4208 1.6782 -1.5280
H -0.2884 2.2134 -3.9855
H -0.0918 -1.8386 -1.0076
H -1.5214 -0.8053 -1.2186

Rotational constants (GHz): 1.967, 0.319, 0.299